Computed positions (pm), a molecule relaxed and distorted. Atoms in the order of the SMILES, hydrogens last

C=C(C)CCCN:

Relaxed:
Positions:
C1 98.8 -104.0 -159.1
C2 111.2 -41.5 -41.7
C3 205.0 74.2 -23.5
C4 32.3 -84.4 78.9
C5 -59.6 24.8 134.6
C6 -155.7 80.9 31.0
N7 -241.4 -24.9 -22.6
H8 32.2 -188.4 -170.9
H9 156.2 -73.4 -245.6
H10 262.0 93.5 -114.0
H11 274.8 54.2 58.1
H12 150.8 165.1 2.9
H13 -27.1 -172.4 54.0
H14 101.7 -114.6 157.9
H15 0.3 106.7 175.3
H16 -117.3 -17.2 217.0
H17 -219.9 155.0 78.8
H18 -98.9 132.9 -47.1
H19 -188.6 -82.1 -87.3
H20 -316.9 15.6 -76.3

1262 zJ higher:
Positions:
C1 96.5 -110.1 -136.2
C2 119.0 -53.7 -42.5
C3 206.0 75.3 -33.3
C4 38.7 -88.9 86.3
C5 -67.9 10.3 127.2
C6 -159.6 82.4 36.4
N7 -246.3 -19.8 -31.2
H8 39.8 -198.0 -180.5
H9 153.2 -64.5 -240.3
H10 257.9 87.4 -105.9
H11 276.0 52.2 61.9
H12 153.4 178.1 -12.3
H13 -38.2 -178.0 50.0
H14 89.6 -129.6 148.4
H15 5.2 119.6 178.1
H16 -116.5 -21.6 204.9
H17 -233.6 160.9 77.9
H18 -101.8 154.7 -49.3
H19 -196.0 -86.7 -90.5
H20 -315.0 13.2 -74.9